# Conformers, computed (gas phase, atoms numbered as in the SMILES, hydrogens last, ±0.1 kcal/mol)

## OCc1cc(N[C@H]2C[C@H]3SCC[C@@H]3N2)ccn1

conformer	shape	relative energy (kcal/mol)
1	H18-O1-C2-C3 0°; O1-C2-C3-C4 180°; C4-C5-N6-C7 171°; C5-N6-C7-C8 175°; hydrogen bond O1-H···N17 1.96 Å	0.00
2	H18-O1-C2-C3 5°; O1-C2-C3-C4 175°; C4-C5-N6-C7 9°; C5-N6-C7-C8 163°; hydrogen bond O1-H···N17 1.96 Å	0.00
3	H18-O1-C2-C3 -1°; O1-C2-C3-C4 -180°; C4-C5-N6-C7 -168°; C5-N6-C7-C8 161°; hydrogen bond O1-H···N17 1.96 Å	0.24
4	H18-O1-C2-C3 4°; O1-C2-C3-C4 176°; C4-C5-N6-C7 -16°; C5-N6-C7-C8 79°; hydrogen bond O1-H···N17 1.96 Å	0.57
5	H18-O1-C2-C3 -6°; O1-C2-C3-C4 -174°; C4-C5-N6-C7 164°; C5-N6-C7-C8 79°; hydrogen bond O1-H···N17 1.96 Å	0.89

## OCc1cc(N[C@H]2C[C@@H]3SCC[C@H]3N2)ccn1

conformer	shape	relative energy (kcal/mol)
1	H18-O1-C2-C3 -5°; O1-C2-C3-C4 -175°; C4-C5-N6-C7 166°; C5-N6-C7-C8 86°; hydrogen bond O1-H···N17 1.96 Å	0.00
2	H18-O1-C2-C3 -1°; O1-C2-C3-C4 -179°; C4-C5-N6-C7 -19°; C5-N6-C7-C8 174°; hydrogen bond O1-H···N17 1.96 Å	1.22
3	H18-O1-C2-C3 -3°; O1-C2-C3-C4 -178°; C4-C5-N6-C7 159°; C5-N6-C7-C8 176°; hydrogen bond O1-H···N17 1.96 Å	1.40
4	H18-O1-C2-C3 -4°; O1-C2-C3-C4 -176°; C4-C5-N6-C7 162°; C5-N6-C7-C8 175°; hydrogen bond O1-H···N17 1.96 Å	1.45
5	H18-O1-C2-C3 2°; O1-C2-C3-C4 177°; C4-C5-N6-C7 18°; C5-N6-C7-C8 161°; hydrogen bond O1-H···N17 1.96 Å	1.69

## OCc1cc(N[C@H]2C[C@@H]3SCC[C@@H]3N2)ccn1

conformer	shape	relative energy (kcal/mol)
1	H18-O1-C2-C3 0°; O1-C2-C3-C4 180°; C4-C5-N6-C7 -20°; C5-N6-C7-C8 173°; hydrogen bond O1-H···N17 1.96 Å	0.00
2	H18-O1-C2-C3 -4°; O1-C2-C3-C4 -177°; C4-C5-N6-C7 -166°; C5-N6-C7-C8 71°; hydrogen bond O1-H···N17 1.96 Å	0.14
3	H18-O1-C2-C3 -3°; O1-C2-C3-C4 -177°; C4-C5-N6-C7 161°; C5-N6-C7-C8 175°; hydrogen bond O1-H···N17 1.96 Å	0.22
4	H18-O1-C2-C3 -5°; O1-C2-C3-C4 -176°; C4-C5-N6-C7 166°; C5-N6-C7-C8 82°; hydrogen bond O1-H···N17 1.96 Å	1.52

## C[C@H](NC(=O)Nc1ccno1)Oc1ccn(C(F)(F)F)c1Cl

conformer	shape	relative energy (kcal/mol)
1	C1-C2-N3-C4 134°; C2-N3-C4-O5 -18°; N3-C4-N6-C7 -23°; C4-N6-C7-C8 -19°; C1-C2-O12-C13 178°	0.00
2	C1-C2-N3-C4 123°; C2-N3-C4-O5 -2°; N3-C4-N6-C7 178°; C4-N6-C7-C8 1°; C1-C2-O12-C13 -171°	0.34
3	C1-C2-N3-C4 -56°; C2-N3-C4-O5 154°; N3-C4-N6-C7 180°; C4-N6-C7-C8 -1°; C1-C2-O12-C13 -167°	2.24
4	C1-C2-N3-C4 149°; C2-N3-C4-O5 -11°; N3-C4-N6-C7 -17°; C4-N6-C7-C8 -166°; C1-C2-O12-C13 54°	2.46

## OC[C@H](Cl)[C@H]1CNC[C@@H]1Cl

conformer	shape	relative energy (kcal/mol)
1	H11-O1-C2-C3 -71°; O1-C2-C3-Cl4 -169°; C2-C3-C5-C6 -63°; hydrogen bond O1-H···N7 1.87 Å	0.00
2	H11-O1-C2-C3 60°; O1-C2-C3-Cl4 -63°; C2-C3-C5-C6 173°	1.36
3	H11-O1-C2-C3 -63°; O1-C2-C3-Cl4 64°; C2-C3-C5-C6 68°	2.28
4	H11-O1-C2-C3 60°; O1-C2-C3-Cl4 -62°; C2-C3-C5-C6 176°	2.31
5	H11-O1-C2-C3 59°; O1-C2-C3-Cl4 -63°; C2-C3-C5-C6 -56°	2.79

## OC[C@H](Cl)[C@@H]1CNC[C@H]1Cl

conformer	shape	relative energy (kcal/mol)
1	H11-O1-C2-C3 -62°; O1-C2-C3-Cl4 66°; C2-C3-C5-C6 -62°	0.00
2	H11-O1-C2-C3 68°; O1-C2-C3-Cl4 66°; C2-C3-C5-C6 60°; hydrogen bond O1-H···N7 1.93 Å	0.04
3	H11-O1-C2-C3 60°; O1-C2-C3-Cl4 -62°; C2-C3-C5-C6 -64°	0.06
4	H11-O1-C2-C3 -85°; O1-C2-C3-Cl4 -179°; C2-C3-C5-C6 -179°	0.25
5	H11-O1-C2-C3 61°; O1-C2-C3-Cl4 -62°; C2-C3-C5-C6 -174°	0.92